Computed conformers of CS(=O)(=O)c1cccc(C(=O)NCC2CC2)c1 (isolated molecules, atoms numbered as in the SMILES, hydrogens last, ±0.4 kJ/mol)

conformer,shape,ΔE (kJ/mol)
1,C1-S2-C5-C6 -86°; C8-C9-C10-O11 23°; C9-C10-N12-C13 176°; C10-N12-C13-C14 -92°; N12-C13-C14-C15 80°,0.00
2,C1-S2-C5-C6 -85°; C8-C9-C10-O11 21°; C9-C10-N12-C13 174°; C10-N12-C13-C14 -80°; N12-C13-C14-C15 -151°,0.18
3,C1-S2-C5-C6 -87°; C8-C9-C10-O11 16°; C9-C10-N12-C13 179°; C10-N12-C13-C14 -173°; N12-C13-C14-C15 -149°,1.58
4,C1-S2-C5-C6 -82°; C8-C9-C10-O11 -12°; C9-C10-N12-C13 -176°; C10-N12-C13-C14 83°; N12-C13-C14-C15 82°,2.63